Computed geometry (isolated molecules, Å, at the energy minimum):

CN(C)Cc1ncc2ccc(CC(=O)c3nnn[nH]3)c(S)c2n1, C14H15N7OS

38
C14H15N7OS
C -0.1441 0.0811 -0.1813
N 1.4665 0.0742 5.0539
N 0.0366 0.3107 -1.5073
H 0.3647 1.1685 -3.8569
C -1.2676 0.5959 0.4924
H 0.1615 -1.1440 -4.3492
N -1.9806 1.5830 -1.5743
C -0.5376 -0.4078 2.5419
O 3.8445 -0.9456 2.6112
H -3.2241 -0.0021 -3.3606
C -0.9207 -1.1103 -4.2313
C -2.1584 1.3597 -0.2945
H -1.0726 2.2145 -3.8889
C -0.8668 1.0301 -2.1375
C -0.6977 1.2267 -3.6242
C -2.8403 0.3195 -4.3380
N 3.4013 0.9225 4.6473
H -3.1659 1.3444 -4.5062
N 1.7482 1.0609 5.9418
H -3.0394 1.7942 0.1668
H -1.3729 -1.7616 -4.9780
H -3.2798 -0.3184 -5.1038
C 0.8143 -0.6976 0.5394
H 1.9775 -2.5910 2.0783
C 1.5807 -1.7749 2.6812
N -1.3941 0.2442 -4.4461
C -1.4582 0.3474 1.8691
C 0.6012 -0.9405 1.8864
N 2.9108 1.5777 5.7022
H -2.3255 0.7512 2.3732
H 1.0807 -2.1747 3.5626
H -0.6558 -0.6016 3.5987
S 2.2208 -1.3361 -0.2890
C 2.5089 0.0049 4.2547
C 2.7478 -0.9276 3.1245
H 1.7951 -0.8972 -1.4850
H -1.1678 -1.5077 -3.2364
H 4.3084 1.1274 4.2631

Rotational constants (GHz): 0.577, 0.119, 0.107

CN(C)Cc1nnc(C(F)(F)F)o1, C6H8F3N3O

21
C6H8F3N3O
N 0.3703 0.8923 -1.8782
F -1.8144 -2.8392 -2.1344
H 2.5989 0.6040 1.1243
C -0.2154 0.6105 -0.7633
H 0.9139 -0.0210 3.5390
H 0.7137 2.0457 0.4355
F -3.2731 -1.3260 -2.5913
C 0.0309 1.1962 0.5784
O -1.1605 -0.3573 -0.8971
H 2.2214 -0.9898 1.8152
H 1.8650 -0.6584 0.1193
C -1.0824 -0.6294 -2.2126
H -0.9128 1.5789 0.9686
N 0.5433 0.2015 1.5032
H 1.2082 1.6236 2.9425
C 1.8791 -0.2277 1.1187
C -1.9993 -1.6794 -2.7634
C 0.5558 0.7421 2.8516
H -0.4534 1.0249 3.1453
N -0.2094 0.0650 -2.8480
F -1.7799 -1.8564 -4.0533

Rotational constants (GHz): 1.807, 0.395, 0.372

CN(C)Cc1nnc(Cl)[nH]1, C5H9ClN4

19
C5H9ClN4
H 2.5494 1.5379 -0.3868
H 1.5296 -0.4760 0.9699
C 0.0631 1.6624 0.5949
H -1.6238 -0.6358 -1.1426
N -1.8210 -2.5642 1.3677
N -1.4712 -1.2179 -0.3372
N 0.5580 0.7897 -0.4612
H -0.7992 1.2098 1.0819
H 1.4358 -1.0747 -0.6911
Cl -3.9219 -2.2980 -0.2698
C -0.3467 -1.2664 0.4302
C 0.8919 -0.5217 0.0768
N -0.5286 -2.0589 1.4518
C -2.3454 -2.0384 0.3021
H 0.8291 1.8518 1.3602
H 1.4495 2.3535 -1.5130
H -0.2422 2.6140 0.1650
C 1.7223 1.3866 -1.0952
H 2.0711 0.7464 -1.9035

Rotational constants (GHz): 2.658, 0.568, 0.516

CN(C)Cc1nnc(Cl)c(/C(O)=N\O)n1, C7H10ClN5O2

25
C7H10ClN5O2
C -0.9898 1.5536 0.0739
C -0.4369 -1.9222 0.9918
O -2.9202 2.2918 -1.0952
H 0.9335 -1.0370 -1.3110
H 2.2381 -1.0951 0.8746
N -0.9199 2.9253 -1.9591
H 1.4994 -2.6837 -1.6332
C -0.4726 -0.4162 1.0514
C -1.5775 2.3119 -1.0595
H -1.3462 -2.2655 0.5001
H -0.2358 -2.3372 -1.5887
H -3.1960 2.7810 -1.8800
C 0.7253 -2.1015 -1.1350
O 0.4619 2.7951 -1.7372
H 2.7603 -2.7222 0.4087
N 0.1060 0.1631 2.1021
N -1.0357 0.2386 0.0181
N 0.7058 -2.4642 0.2710
N 0.1346 1.4952 2.1684
H 0.8323 3.3472 -2.4287
C -0.3983 2.1818 1.1798
H -0.4100 -2.3035 2.0109
H 1.9399 -2.4645 1.9556
C 1.9738 -2.1610 0.9109
Cl -0.3718 3.8892 1.3102

Rotational constants (GHz): 0.851, 0.366, 0.313

CN(C)Cc1nnc[nH]1, C5H10N4

19
C5H10N4
H -1.2709 1.8942 1.7940
H -1.3558 -1.5746 -0.2450
C -0.1573 0.9263 -0.3780
N -0.0489 0.4070 0.9787
N 0.3061 -0.2253 -2.5527
C -0.2804 1.4687 1.9442
H 0.6799 1.5795 -0.6580
H -0.2287 1.0587 2.9508
H -1.1763 -3.0653 -2.3726
H 0.4623 2.2754 1.8611
H 1.4363 -0.9890 0.4831
C -0.7600 -2.0824 -2.2434
C -0.2252 -0.1895 -1.3602
H -1.0732 1.5167 -0.4409
H 1.3127 -0.5943 2.2022
H 2.0698 0.5553 1.0795
N -0.9124 -1.3373 -1.1146
N -0.0424 -1.4402 -3.1235
C 1.2645 -0.1840 1.1954

Rotational constants (GHz): 4.409, 0.951, 0.923

CN(C)Cc1nncc2nncc(NCF)c12, C10H13FN6

30
C10H13FN6
N 1.9183 -2.0453 2.3743
C -0.2159 -0.9714 2.6582
H 0.5020 -2.1138 -1.1552
F -3.4125 1.2782 -0.7992
C -2.2152 0.5734 1.9527
C -2.2554 2.0084 -0.5218
H 0.2524 -1.7109 -2.8574
C 0.8305 -1.8476 3.0606
H 2.3004 0.4943 -3.0454
N -1.1751 1.1845 -0.1504
H 1.5383 1.2946 -0.3079
N 0.8034 -0.0977 -1.6568
N 2.1034 -1.3386 1.2168
H -0.6266 0.7425 -0.8991
H -1.9948 2.5456 -1.4292
N -2.2530 -0.0668 3.1316
C 1.1861 -0.5184 0.7629
C 1.2545 0.7041 -2.7867
H -2.5112 2.7033 0.2755
H -3.1040 1.1453 1.7324
H 0.7209 -2.3978 3.9858
H 2.6695 -0.0323 -0.6412
C -0.0693 -0.3060 1.4337
H 1.9016 -1.8326 -2.2027
C 0.8735 -1.5178 -1.9854
C 1.6152 0.2189 -0.4816
N -1.2732 -0.8556 3.4933
H 1.1658 1.7628 -2.5446
H 0.6329 0.4894 -3.6535
C -1.1623 0.5073 1.0403

Rotational constants (GHz): 0.538, 0.493, 0.278